## Computed conformers (isolated molecules, atoms numbered as in the SMILES, hydrogens last, ±0.1 kcal/mol)

### C[C@@H](C[SiH3])OC(=O)CCN

conformer: shape, relative energy (kcal/mol)
1: C1-C2-C3-Si4 -65°; C1-C2-O5-C6 158°; C2-O5-C6-O7 -2°; O5-C6-C8-C9 -178°; C6-C8-C9-N10 65°, 0.00
2: C1-C2-C3-Si4 -66°; C1-C2-O5-C6 82°; C2-O5-C6-O7 -1°; O5-C6-C8-C9 -178°; C6-C8-C9-N10 66°, 0.35
3: C1-C2-C3-Si4 81°; C1-C2-O5-C6 163°; C2-O5-C6-O7 -1°; O5-C6-C8-C9 -173°; C6-C8-C9-N10 64°, 0.62
4: C1-C2-C3-Si4 73°; C1-C2-O5-C6 82°; C2-O5-C6-O7 0°; O5-C6-C8-C9 -173°; C6-C8-C9-N10 65°, 0.84
5: C1-C2-C3-Si4 -66°; C1-C2-O5-C6 158°; C2-O5-C6-O7 -2°; O5-C6-C8-C9 173°; C6-C8-C9-N10 177°, 1.74

### C[C@@H](C[SiH3])OC(=O)CCl

1: C1-C2-C3-Si4 -65°; C1-C2-O5-C6 157°; C2-O5-C6-O7 -1°; O5-C6-C8-Cl9 177°, 0.00
2: C1-C2-C3-Si4 172°; C1-C2-O5-C6 80°; C2-O5-C6-O7 0°; O5-C6-C8-Cl9 -180°, 0.10
3: C1-C2-C3-Si4 171°; C1-C2-O5-C6 79°; C2-O5-C6-O7 3°; O5-C6-C8-Cl9 75°, 0.13
4: C1-C2-C3-Si4 79°; C1-C2-O5-C6 163°; C2-O5-C6-O7 0°; O5-C6-C8-Cl9 60°, 0.31
5: C1-C2-C3-Si4 -64°; C1-C2-O5-C6 81°; C2-O5-C6-O7 0°; O5-C6-C8-Cl9 179°, 0.31

### C[C@@H](C[SiH3])OC(=O)Cc1ccc(C(F)(F)F)cc1

1: C1-C2-C3-Si4 171°; C1-C2-O5-C6 86°; C2-O5-C6-O7 -2°; O5-C6-C8-C9 -53°; C6-C8-C9-C10 109°, 0.00
2: C1-C2-C3-Si4 171°; C1-C2-O5-C6 84°; C2-O5-C6-O7 -3°; O5-C6-C8-C9 -72°; C6-C8-C9-C10 -65°, 0.04
3: C1-C2-C3-Si4 -65°; C1-C2-O5-C6 160°; C2-O5-C6-O7 -4°; O5-C6-C8-C9 -81°; C6-C8-C9-C10 -74°, 0.42
4: C1-C2-C3-Si4 172°; C1-C2-O5-C6 80°; C2-O5-C6-O7 4°; O5-C6-C8-C9 83°; C6-C8-C9-C10 78°, 0.57
5: C1-C2-C3-Si4 -63°; C1-C2-O5-C6 78°; C2-O5-C6-O7 5°; O5-C6-C8-C9 75°; C6-C8-C9-C10 -99°, 0.89

### C[C@@H](C[Si](C)(C)C)OC(=O)CC(F)(F)F

1: C1-C2-C3-Si4 176°; C2-C3-Si4-C5 -85°; C1-C2-O8-C9 82°; C2-O8-C9-O10 1°; O8-C9-C11-C12 -107°, 0.00
2: C1-C2-C3-Si4 175°; C2-C3-Si4-C5 -84°; C1-C2-O8-C9 82°; C2-O8-C9-O10 4°; O8-C9-C11-C12 77°, 0.28
3: C1-C2-C3-Si4 -175°; C2-C3-Si4-C5 60°; C1-C2-O8-C9 83°; C2-O8-C9-O10 3°; O8-C9-C11-C12 63°, 0.55
4: C1-C2-C3-Si4 -69°; C2-C3-Si4-C5 -157°; C1-C2-O8-C9 156°; C2-O8-C9-O10 2°; O8-C9-C11-C12 67°, 0.63
5: C1-C2-C3-Si4 -67°; C2-C3-Si4-C5 -41°; C1-C2-O8-C9 82°; C2-O8-C9-O10 -3°; O8-C9-C11-C12 -87°, 0.99

### C[C@@H](C[Si](C)(C)C)OC(=O)CCc1ccccc1

1: C1-C2-C3-Si4 57°; C2-C3-Si4-C5 47°; C1-C2-O8-C9 76°; C2-O8-C9-O10 1°; O8-C9-C11-C12 115°, 0.00
2: C1-C2-C3-Si4 -66°; C2-C3-Si4-C5 -160°; C1-C2-O8-C9 79°; C2-O8-C9-O10 2°; O8-C9-C11-C12 121°, 0.24
3: C1-C2-C3-Si4 -65°; C2-C3-Si4-C5 83°; C1-C2-O8-C9 82°; C2-O8-C9-O10 1°; O8-C9-C11-C12 -140°, 0.41
4: C1-C2-C3-Si4 -176°; C2-C3-Si4-C5 -68°; C1-C2-O8-C9 86°; C2-O8-C9-O10 2°; O8-C9-C11-C12 -165°, 0.52
5: C1-C2-C3-Si4 -72°; C2-C3-Si4-C5 -164°; C1-C2-O8-C9 154°; C2-O8-C9-O10 0°; O8-C9-C11-C12 40°, 0.92

### C[C@@H](C[Si](C)(C)C)OC(=O)COC(F)(F)F

1: C1-C2-C3-Si4 173°; C2-C3-Si4-C5 37°; C1-C2-O8-C9 84°; C2-O8-C9-O10 0°; O8-C9-C11-O12 1°, 0.00
2: C1-C2-C3-Si4 -174°; C2-C3-Si4-C5 -59°; C1-C2-O8-C9 89°; C2-O8-C9-O10 1°; O8-C9-C11-O12 -173°, 0.15
3: C1-C2-C3-Si4 -173°; C2-C3-Si4-C5 -57°; C1-C2-O8-C9 99°; C2-O8-C9-O10 3°; O8-C9-C11-O12 16°, 0.36
4: C1-C2-C3-Si4 -78°; C2-C3-Si4-C5 -176°; C1-C2-O8-C9 158°; C2-O8-C9-O10 -3°; O8-C9-C11-O12 -19°, 0.48
5: C1-C2-C3-Si4 -67°; C2-C3-Si4-C5 -42°; C1-C2-O8-C9 80°; C2-O8-C9-O10 0°; O8-C9-C11-O12 176°, 0.68